Geometry, computed (isolated molecules, Å, at the energy minimum):

17
C7H7FO2
C -0.194 0.390 0.003
C -2.559 -1.221 -1.127
H -3.559 -1.094 -1.541
H 1.976 1.651 -0.700
C 2.160 0.989 0.137
O -1.077 -0.412 0.623
H -3.038 -0.753 0.903
C 3.477 0.934 0.668
C -2.411 -0.369 0.103
H -1.816 -0.962 -1.878
H -2.682 0.659 -0.132
H 1.256 -0.414 1.450
O -0.473 1.107 -0.927
C 4.603 0.906 1.104
C 1.141 0.266 0.620
F -2.394 -2.556 -0.798
H 5.590 0.877 1.492

Structure: C#C/C=C/C(=O)OCCF